Geometry and vibrations, calculated (gas phase, Å, at the energy minimum):

N#CN1C[C@H]2NCC[C@H]([C@@H](Cc3cncs3)OC(F)(F)F)C[C@@H]21, C14H17F3N4OS

40
N#CN1C[C@H]2NCC[C@H]([C@@H](Cc3cncs3)OC(F)(F)F)C[C@@H]21
N -4.2911 1.7978 -2.1355
C -3.3478 2.0746 -1.5153
N -2.2360 2.3947 -0.8388
C -2.2890 3.2761 0.3638
C -1.0864 2.4868 0.8977
N -0.9448 2.2071 2.2993
C -0.3116 0.9015 2.5453
C 0.8239 0.5671 1.5703
C 0.4158 -0.1916 0.2910
C 1.6520 -0.8255 -0.3408
C 1.3751 -1.7292 -1.5409
C 0.4307 -2.8392 -1.2130
C -0.8219 -3.0608 -1.7059
N -1.4938 -4.1490 -1.2051
C -0.7579 -4.7595 -0.3266
S 0.7945 -4.0615 -0.0548
O 2.5155 0.2509 -0.7883
C 3.8085 0.1356 -0.4760
F 4.3540 -1.0008 -0.9328
F 4.0234 0.1471 0.8467
F 4.4596 1.1528 -1.0081
C -0.3669 0.6311 -0.7426
C -1.4922 1.3601 -0.0660
H -3.1943 3.1052 0.9519
H -2.1670 4.3324 0.1462
H -0.1722 2.9415 0.5125
H -1.8491 2.2259 2.7517
H 0.0913 0.9218 3.5570
H -1.0428 0.0834 2.5090
H 1.5182 -0.0800 2.1099
H 1.3875 1.4684 1.3243
H -0.2167 -1.0294 0.6049
H 2.1795 -1.3949 0.4277
H 2.3266 -2.1238 -1.8962
H 0.9530 -1.1346 -2.3504
H -1.2989 -2.4459 -2.4545
H -1.0665 -5.6445 0.2070
H -0.7569 -0.0246 -1.5231
H 0.2898 1.3639 -1.2160
H -2.1948 0.6688 0.4143

Harmonic vibrations (cm^-1): 22, 32, 37, 38, 48, 57, 75, 93, 94, 138, 162, 182, 199, 215, 231, 267, 271, 316, 327, 346, 352, 422, 427, 465, 475, 487, 514, 542, 552, 572, 586, 609, 614, 620, 635, 654, 700, 721, 736, 764, 805, 812, 841, 856, 880, 884, 888, 898, 948, 961, 974, 1010, 1022, 1041, 1072, 1082, 1097, 1120, 1128, 1136, 1139, 1141, 1170, 1180, 1183, 1193, 1218, 1225, 1250, 1258, 1267, 1268, 1283, 1300, 1309, 1316, 1321, 1323, 1331, 1339, 1349, 1374, 1386, 1399, 1400, 1407, 1423, 1428, 1456, 1489, 1495, 1501, 1506, 1518, 1525, 1567, 2268, 2972, 3007, 3020, 3036, 3043, 3044, 3057, 3058, 3068, 3081, 3093, 3097, 3117, 3143, 3215, 3232, 3530
Zero-point energy: 8.516 eV
Entropy at 298.15 K (vibrations below 60 cm^-1 counted as 60): 633.7 J/(mol K)
Rotational constants (GHz): 0.245, 0.181, 0.128

COc1cnsc1CNc1cc(N)cc(C=O)n1, C11H12N4O2S

30
COc1cnsc1CNc1cc(N)cc(C=O)n1
C -3.4348 3.6639 0.1867
O -2.5194 2.6914 0.6622
C -1.3983 2.5367 -0.0913
C -1.0926 3.1694 -1.3244
N 0.0679 2.8365 -1.8590
S 0.8265 1.7454 -0.8959
C -0.3881 1.6881 0.3006
C -0.3744 0.8621 1.5528
N -0.6303 -0.5528 1.3399
C 0.3193 -1.3181 0.6999
C -0.0109 -2.5976 0.2291
C 0.9686 -3.3704 -0.3759
N 0.7079 -4.6534 -0.8077
C 2.2598 -2.8296 -0.4891
C 2.4722 -1.5608 0.0008
C 3.8128 -0.9239 -0.1121
O 4.7746 -1.4614 -0.6094
N 1.5383 -0.7929 0.5863
H -2.9651 4.6471 0.1313
H -3.8219 3.3898 -0.7959
H -4.2491 3.6900 0.9023
H -1.7190 3.8805 -1.8422
H -1.1517 1.2412 2.2130
H 0.5826 0.9566 2.0579
H -1.5832 -0.7857 1.1178
H -1.0170 -2.9779 0.3514
H 1.3444 -5.0243 -1.4905
H -0.2540 -4.8762 -0.9925
H 3.0757 -3.3709 -0.9462
H 3.8592 0.0971 0.2999

Harmonic vibrations (cm^-1): 17, 31, 38, 70, 104, 114, 137, 176, 188, 195, 230, 238, 261, 281, 287, 346, 363, 396, 431, 470, 479, 495, 506, 528, 552, 575, 608, 631, 661, 663, 717, 736, 741, 763, 816, 840, 859, 869, 898, 981, 1000, 1016, 1020, 1055, 1090, 1130, 1157, 1182, 1184, 1198, 1219, 1240, 1270, 1304, 1331, 1374, 1379, 1385, 1435, 1450, 1458, 1477, 1486, 1506, 1513, 1518, 1549, 1600, 1620, 1657, 1675, 1761, 2971, 3024, 3087, 3094, 3142, 3161, 3175, 3204, 3212, 3588, 3619, 3699
Zero-point energy: 6.231 eV
Entropy at 298.15 K (vibrations below 60 cm^-1 counted as 60): 550.1 J/(mol K)
Rotational constants (GHz): 0.695, 0.220, 0.188

C/N=C(\Cc1cccs1)P(C)C, C9H14NPS

26
C/N=C(\Cc1cccs1)P(C)C
C 2.2670 1.5325 -0.6022
N 1.4216 1.3608 0.5670
C 0.9414 0.2167 0.8602
C 1.1615 -1.0723 0.0843
C 0.2176 -1.1912 -1.0786
C -0.4912 -0.2084 -1.7120
C -1.2864 -0.6998 -2.7862
C -1.1679 -2.0487 -2.9486
S -0.0926 -2.7243 -1.7982
P -0.0078 0.0328 2.4195
C -1.5723 -0.6729 1.7526
C -0.5211 1.7618 2.7076
H 1.8880 2.3790 -1.1733
H 3.2688 1.7980 -0.2650
H 2.3278 0.6687 -1.2664
H 2.1960 -1.1306 -0.2593
H 1.0147 -1.9155 0.7629
H -0.4522 0.8282 -1.4114
H -1.9169 -0.0798 -3.4043
H -1.6518 -2.6789 -3.6751
H -1.3940 -1.6604 1.3285
H -2.0185 -0.0377 0.9876
H -2.2728 -0.7872 2.5792
H 0.3470 2.3529 2.9882
H -1.2387 1.7772 3.5277
H -0.9669 2.1992 1.8152

Harmonic vibrations (cm^-1): 24, 44, 58, 82, 127, 168, 171, 183, 209, 216, 228, 252, 293, 356, 385, 427, 476, 516, 574, 611, 682, 707, 712, 740, 757, 792, 829, 846, 866, 884, 908, 919, 924, 968, 1025, 1061, 1092, 1098, 1116, 1136, 1166, 1237, 1263, 1317, 1330, 1336, 1393, 1435, 1458, 1460, 1472, 1475, 1482, 1485, 1492, 1522, 1579, 1674, 3025, 3032, 3037, 3038, 3072, 3103, 3108, 3122, 3126, 3126, 3147, 3208, 3224, 3254
Zero-point energy: 5.744 eV
Entropy at 298.15 K (vibrations below 60 cm^-1 counted as 60): 497.1 J/(mol K)
Rotational constants (GHz): 1.162, 0.460, 0.403

Fc1ccc2ccc(F)nc2c1, C9H5F2N

17
Fc1ccc2ccc(F)nc2c1
F 0.1509 2.7816 -2.5176
C 0.1204 1.8928 -1.5155
C 0.2980 2.3814 -0.2114
C 0.2724 1.4925 0.8316
C 0.0700 0.1133 0.5976
C 0.0321 -0.8450 1.6400
C -0.1710 -2.1604 1.3390
C -0.3332 -2.4835 -0.0262
F -0.5323 -3.7708 -0.3117
N -0.3104 -1.6681 -1.0224
C -0.1077 -0.3476 -0.7295
C -0.0794 0.5722 -1.7990
H 0.4491 3.4393 -0.0604
H 0.4067 1.8404 1.8467
H 0.1624 -0.5260 2.6652
H -0.2135 -2.9374 2.0853
H -0.2143 0.2254 -2.8116

Harmonic vibrations (cm^-1): 115, 132, 251, 294, 319, 396, 427, 437, 478, 480, 515, 634, 636, 681, 698, 780, 790, 811, 814, 853, 894, 968, 976, 990, 1006, 1124, 1144, 1196, 1236, 1261, 1283, 1330, 1389, 1412, 1478, 1499, 1554, 1632, 1659, 1678, 3189, 3191, 3222, 3230, 3231
Zero-point energy: 3.243 eV
Entropy at 298.15 K (vibrations below 60 cm^-1 counted as 60): 378.2 J/(mol K)
Rotational constants (GHz): 2.366, 0.610, 0.485

C/N=C(/CBr)c1ccc([N+](=O)[O-])cc1, C9H9BrN2O2

23
C/N=C(/CBr)c1ccc([N+](=O)[O-])cc1
C 2.2329 -1.9150 0.5310
N 1.0769 -2.1252 1.3828
C 0.0366 -1.4039 1.2502
C -1.1231 -1.7127 2.1464
Br -1.4195 -0.2290 3.3773
C -0.1443 -0.2750 0.2897
C 0.6222 0.8848 0.4084
C 0.4472 1.9392 -0.4763
C -0.5022 1.8098 -1.4776
N -0.6887 2.9190 -2.4233
O 0.0227 3.9027 -2.2872
O -1.5424 2.7871 -3.2872
C -1.2829 0.6743 -1.6205
C -1.1004 -0.3680 -0.7220
H 2.5622 -2.8862 0.1677
H 3.0399 -1.5110 1.1421
H 2.0615 -1.2505 -0.3170
H -0.9088 -2.5880 2.7469
H -2.0554 -1.8206 1.5998
H 1.3504 0.9639 1.2033
H 1.0248 2.8467 -0.4017
H -2.0095 0.6208 -2.4152
H -1.7001 -1.2630 -0.8176

Harmonic vibrations (cm^-1): 23, 34, 56, 66, 96, 119, 156, 196, 250, 277, 278, 347, 386, 413, 484, 519, 556, 565, 630, 641, 700, 724, 753, 784, 854, 868, 875, 887, 986, 997, 1020, 1036, 1085, 1117, 1124, 1133, 1162, 1181, 1198, 1241, 1308, 1326, 1340, 1386, 1431, 1439, 1468, 1492, 1509, 1532, 1586, 1647, 1651, 1705, 3028, 3103, 3106, 3121, 3188, 3191, 3198, 3236, 3236
Zero-point energy: 4.652 eV
Entropy at 298.15 K (vibrations below 60 cm^-1 counted as 60): 495.7 J/(mol K)
Rotational constants (GHz): 0.847, 0.260, 0.227